Geometry, computed (isolated molecules, Å, at the energy minimum)

CC(=O)NC1CCN(NC(C)=O)CC1, C9H17N3O2

Rotational constants (GHz): 1.235, 0.388, 0.340

31
C9H17N3O2
N 0.955 1.373 -1.177
H -2.200 -4.249 0.413
H 1.262 0.454 -3.521
H -0.132 1.400 -4.072
H -2.259 0.324 0.971
O 0.371 3.315 -2.175
C 0.847 1.456 -3.602
C -0.756 1.808 0.544
O -0.451 -2.403 -0.391
C -1.434 -3.968 1.131
H 1.486 2.066 -4.235
H -0.894 2.290 1.514
H -1.856 -3.977 2.134
H 2.583 1.057 0.901
H 1.435 1.543 2.152
C 1.025 -0.368 1.271
H -1.254 -1.919 2.624
C 0.697 2.144 -2.267
C -1.230 0.368 0.616
H 1.048 2.912 0.170
C 0.723 1.874 0.169
H 1.070 0.384 -1.315
H -0.634 -4.703 1.073
H 1.534 -0.891 2.081
H -1.192 -0.095 -0.374
C 1.528 1.064 1.176
H -1.342 2.356 -0.193
C -0.877 -2.624 0.730
N -0.875 -1.692 1.723
N -0.409 -0.379 1.581
H 1.230 -0.918 0.347

OCC1=C[C@H]([C@@H]2CO2)C1, C7H10O2

Rotational constants (GHz): 3.413, 0.964, 0.901

19
C7H10O2
H -1.745 1.775 1.894
H 1.197 -2.245 1.261
C -0.818 -0.494 0.561
H 0.547 1.071 -1.399
H -2.287 2.446 0.352
H -1.090 0.746 -2.023
H 1.568 -1.663 -1.771
O 2.099 -0.749 0.054
C -1.432 2.017 0.874
C 1.170 -1.437 -0.787
C -0.241 -0.930 -0.770
H -1.039 -1.029 1.475
C -0.960 0.786 0.190
C -0.398 0.569 -1.200
O -0.436 3.032 0.869
H -0.874 -1.612 -1.343
C 1.779 -2.110 0.358
H 2.586 -2.814 0.201
H 0.375 2.642 1.202

NN[C@H]1CCC[C@H]2CCC[C@H]21, C9H18N2

Rotational constants (GHz): 1.521, 0.981, 0.702

29
C9H18N2
H 2.243 0.951 2.215
H 1.737 -1.072 0.880
N -3.068 1.421 -0.133
H 2.988 -0.129 0.093
H 1.417 0.811 -1.492
H -0.720 -1.529 0.873
H -2.663 2.114 -0.759
C -0.414 0.063 -0.573
H -0.094 0.102 2.233
C 0.151 -2.288 -0.985
H -0.527 2.113 -0.005
H -3.258 0.597 -0.686
H -0.926 0.327 -1.505
H -0.377 -2.924 -1.694
H -2.287 1.692 1.648
C 1.626 1.025 1.319
C 1.135 -1.344 -1.706
C 1.931 -0.125 0.367
H 1.877 1.974 0.837
H -1.862 -1.567 -0.442
C -0.818 -1.371 -0.200
C -0.735 1.135 0.465
H 0.791 -1.152 -2.724
C 0.150 1.023 1.699
C 1.083 -0.046 -0.901
H 0.682 -2.952 -0.305
H -0.072 1.851 2.376
N -2.132 1.056 0.878
H 2.142 -1.757 -1.772

NN[C@H]1CCC[C@H]2CCC[C@@H]21, C9H18N2

Rotational constants (GHz): 1.582, 0.897, 0.606

29
C9H18N2
H 1.551 0.846 -0.024
H 1.043 -1.944 -2.519
N 3.141 -0.174 1.793
C -2.444 0.569 -0.494
H -1.161 -1.798 -1.382
H 3.549 -1.064 1.546
C -0.993 0.269 -0.850
H -2.554 2.470 0.586
H -0.547 1.177 -1.278
C -0.357 0.059 0.522
H -0.752 -0.877 0.937
H 1.113 -2.163 -0.047
H -2.963 -0.371 -0.293
H 3.456 0.503 1.101
C -0.701 -0.890 -1.783
C 0.812 -1.080 -1.895
C -2.353 1.421 0.795
H -0.888 1.068 2.405
H 1.349 0.365 2.382
H 2.550 -1.344 -0.644
C -0.910 1.233 1.328
H -3.090 1.098 1.529
H -0.310 2.123 1.120
C 1.469 -1.245 -0.525
H 1.240 -0.207 -2.397
C 1.148 -0.086 0.415
H -2.983 1.075 -1.294
H -1.136 -0.717 -2.770
N 1.722 -0.317 1.736

NN[C@H]1CCC[C@@H]2CCC[C@H]21, C9H18N2

Rotational constants (GHz): 1.643, 0.919, 0.673

29
C9H18N2
C 0.582 0.102 -0.544
C 0.679 0.651 1.874
C 0.087 -1.699 1.135
H -0.693 0.850 -2.130
C 0.381 1.212 0.482
H 0.475 1.424 2.613
H 1.091 2.027 0.275
H 1.010 -2.558 -1.274
H -0.637 -1.139 -3.322
H -1.297 -0.865 -0.261
N -0.992 1.713 0.430
H 0.145 -0.978 3.175
C 0.065 -2.036 -1.445
H -1.187 -0.352 2.218
H -2.082 3.003 1.475
H 1.638 -0.188 -0.473
C 0.206 -1.056 -2.637
H 1.104 -1.274 -3.214
N -1.109 2.897 1.224
C -0.239 -1.150 -0.241
H -1.224 1.922 -0.534
H -0.832 3.719 0.695
H 1.018 0.995 -2.503
H -0.697 -2.795 -1.616
H 1.134 -2.024 1.147
C 0.276 0.361 -2.019
H -0.522 -2.576 1.362
H 1.747 0.423 1.924
C -0.127 -0.609 2.185

NN[C@H]1CCC[C@@H]2CCC[C@@H]21, C9H18N2

Rotational constants (GHz): 1.936, 0.807, 0.710

29
C9H18N2
H 1.092 -1.825 -0.485
H -0.078 -2.134 -2.451
H -1.852 0.708 1.506
C -0.118 -0.539 1.728
H 1.242 1.156 -0.947
C 0.858 0.386 1.005
H 1.057 -1.143 -3.338
H 1.886 0.078 1.263
N 1.051 2.068 2.748
C 1.237 -0.976 -1.153
C -0.754 0.397 -1.010
H 0.170 -1.576 1.538
H -2.700 -0.402 -0.567
H -2.225 -0.985 1.812
H -1.137 1.414 -0.911
N 0.632 1.771 1.419
H -1.410 -1.584 -0.456
H 2.307 -0.902 -1.342
C 0.422 -1.166 -2.454
C -0.609 -0.021 -2.472
H -0.026 -0.389 2.805
C -1.671 -0.545 -0.231
H -1.558 -0.318 -2.920
H 1.822 1.461 3.021
H 1.164 2.383 0.815
C -1.554 -0.316 1.271
C 0.695 0.312 -0.510
H 0.279 1.867 3.369
H -0.223 0.819 -3.052